Bond strengths, computed (isolated molecules, 298.15 K, ±2 kJ/mol)

O=Cc1cccc(C(=O)CS)c1

bond: radicals formed | bond dissociation enthalpy (kJ/mol)
C-C: formyl radical, [CH]=O + O=C(CS)c1c[c]ccc1 | 413
C-C: O=Cc1c[c]ccc1 + O=[C]CS | 408
C-C: O=[C]c1cccc(C=O)c1 + [CH2]S | 323
C-S: [CH2]C(=O)c1cccc(C=O)c1 + sulfanyl radical, [SH] | 283
C-H: O=[C]c1cccc(C(=O)CS)c1 + hydrogen atom, [H] | 381
C-H: O=Cc1[c]ccc(C(=O)CS)c1 + hydrogen atom, [H] | 476
C-H: O=Cc1c[c]cc(C(=O)CS)c1 + hydrogen atom, [H] | 474
C-H: O=Cc1cc[c]c(C(=O)CS)c1 + hydrogen atom, [H] | 468
C-H: O=Cc1cccc(C(=O)[CH]S)c1 + hydrogen atom, [H] | 339
S-H: O=Cc1cccc(C(=O)C[S])c1 + hydrogen atom, [H] | 366
C-H: O=Cc1[c]c(C(=O)CS)ccc1 + hydrogen atom, [H] | 470

O=Cc1cccc(C(=O)C[N+](=O)[O-])c1

C-C: formyl radical, [CH]=O + O=C(C[N+](=O)[O-])c1c[c]ccc1 | 414
C-C: O=Cc1c[c]ccc1 + O=[C]C[N+](=O)[O-] | 413
C-C: O=[C]c1cccc(C=O)c1 + [CH2][N+](=O)[O-] | 335
C-H: O=[C]c1cccc(C(=O)C[N+](=O)[O-])c1 + hydrogen atom, [H] | 383
C-H: O=Cc1[c]ccc(C(=O)C[N+](=O)[O-])c1 + hydrogen atom, [H] | 476
C-H: O=Cc1c[c]cc(C(=O)C[N+](=O)[O-])c1 + hydrogen atom, [H] | 475
C-H: O=Cc1cc[c]c(C(=O)C[N+](=O)[O-])c1 + hydrogen atom, [H] | 470
C-H: O=Cc1cccc(C(=O)[CH][N+](=O)[O-])c1 + hydrogen atom, [H] | 410
C-H: O=Cc1[c]c(C(=O)C[N+](=O)[O-])ccc1 + hydrogen atom, [H] | 474
C-N: [CH2]C(=O)c1cccc(C=O)c1 + O=[N+][O-] | 211

C#CCNC(=O)c1cccc(C#N)c1

C-C: [C]#C + [CH2]NC(=O)c1cccc(C#N)c1 | 485
C-N: C#C[CH2] + N#Cc1cccc(C([NH])=O)c1 | 342
C-N: C#CC[NH] + N#Cc1cccc([C]=O)c1 | 407
C-C: C#CCN[C]=O + N#Cc1c[c]ccc1 | 424
C-C: C#CCNC(=O)c1c[c]ccc1 + [C]#N | 557
C-H: [C]#CCNC(=O)c1cccc(C#N)c1 + hydrogen atom, [H] | 560
C-H: C#C[CH]NC(=O)c1cccc(C#N)c1 + hydrogen atom, [H] | 345
N-H: C#CC[N]C(=O)c1cccc(C#N)c1 + hydrogen atom, [H] | 450
C-H: C#CCNC(=O)c1[c]ccc(C#N)c1 + hydrogen atom, [H] | 467
C-H: C#CCNC(=O)c1c[c]cc(C#N)c1 + hydrogen atom, [H] | 475
C-H: C#CCNC(=O)c1cc[c]c(C#N)c1 + hydrogen atom, [H] | 480
C-H: C#CCNC(=O)c1[c]c(C#N)ccc1 + hydrogen atom, [H] | 472

C#CCNC(=O)c1cccc(C(=O)O)c1

C-C: [C]#C + [CH2]NC(=O)c1cccc(C(=O)O)c1 | 484
C-N: C#C[CH2] + [NH]C(=O)c1cccc(C(=O)O)c1 | 342
C-N: C#CC[NH] + O=[C]c1cccc(C(=O)O)c1 | 406
C-C: C#CCN[C]=O + O=C(O)c1c[c]ccc1 | 426
C-C: C#CCNC(=O)c1c[c]ccc1 + O=[C]O | 448
C-O: C#CCNC(=O)c1cccc([C]=O)c1 + hydroxyl radical, [OH] | 460
C-H: [C]#CCNC(=O)c1cccc(C(=O)O)c1 + hydrogen atom, [H] | 560
C-H: C#C[CH]NC(=O)c1cccc(C(=O)O)c1 + hydrogen atom, [H] | 343
N-H: C#CC[N]C(=O)c1cccc(C(=O)O)c1 + hydrogen atom, [H] | 450
C-H: C#CCNC(=O)c1[c]ccc(C(=O)O)c1 + hydrogen atom, [H] | 468
C-H: C#CCNC(=O)c1c[c]cc(C(=O)O)c1 + hydrogen atom, [H] | 474
C-H: C#CCNC(=O)c1cc[c]c(C(=O)O)c1 + hydrogen atom, [H] | 478
O-H: C#CCNC(=O)c1cccc(C([O])=O)c1 + hydrogen atom, [H] | 460
C-H: C#CCNC(=O)c1[c]c(C(=O)O)ccc1 + hydrogen atom, [H] | 469